Computed bonds broken and formed (isolated molecules, 298.15 K, bond dissociation enthalpies in kcal/mol, ±0.5 kcal/mol):

COC(C)(O)O + ammonia, N → methylamine, CN + CC(O)(O)O; broken C-O in COC(C)(O)O 88.0, N-H in ammonia, N 107.2; formed C-N in methylamine, CN 84.2, O-H in CC(O)(O)O 110.9; ΔH 195.2 - 195.1 = 0.1 kcal/mol

COCC(O)(O)SC + water, O → methyl hydroperoxide, COO + CSC(C)(O)O; broken O-C in COCC(O)(O)SC 86.6, O-H in water, O 118.6; formed O-O in methyl hydroperoxide, COO 44.1, C-H in CSC(C)(O)O 101.6; ΔH 205.2 - 145.7 = 59.5 kcal/mol